**Computed conformers (gas phase, atoms numbered as in the SMILES, hydrogens last, ±0.004 eV)**

C#C[C@@H](NC#N)C(=O)O

conformer: shape | ΔE (eV)
1: C2-C3-N4-C5 -54°; C2-C3-C7-O8 -101°; C3-C7-O9-H13 -177° | 0.000
2: C2-C3-N4-C5 -175°; C2-C3-C7-O8 90°; C3-C7-O9-H13 179° | 0.078
3: C2-C3-N4-C5 45°; C2-C3-C7-O8 -138°; C3-C7-O9-H13 177° | 0.083
4: C2-C3-N4-C5 -74°; C2-C3-C7-O8 -151°; C3-C7-O9-H13 -11° | 0.117
5: C2-C3-N4-C5 57°; C2-C3-C7-O8 24°; C3-C7-O9-H13 -178° | 0.148

CO[SiH2]C=O

1: C1-O2-Si3-C4 -63°; O2-Si3-C4-O5 9° | 0.000
2: C1-O2-Si3-C4 -180°; O2-Si3-C4-O5 180° | 0.020

C=C(C)NC(=S)NOC(F)(F)F

1: C1-C2-N4-C5 11°; C2-N4-C5-S6 0°; N4-C5-N7-O8 -29°; C5-N7-O8-C9 128°; N7-O8-C9-F10 60° | 0.000
2: C1-C2-N4-C5 -149°; C2-N4-C5-S6 3°; N4-C5-N7-O8 -26°; C5-N7-O8-C9 127°; N7-O8-C9-F10 179° | 0.040
3: C1-C2-N4-C5 172°; C2-N4-C5-S6 -1°; N4-C5-N7-O8 28°; C5-N7-O8-C9 -127°; N7-O8-C9-F10 62° | 0.049
4: C1-C2-N4-C5 -8°; C2-N4-C5-S6 5°; N4-C5-N7-O8 30°; C5-N7-O8-C9 85°; N7-O8-C9-F10 59° | 0.111